**Conformers (calculated, gas phase, atoms numbered as in the SMILES, hydrogens last, from a machine-learned potential, ±0.4 kJ/mol)**

O=S(=O)(Nc1cn[nH]c1)[C@H]1C[C@H]2CCN[C@@H]2C1

conformer,shape,energy above the lowest (kJ/mol)
1,O1-S2-N4-C5 -55°; S2-N4-C5-C6 -119°; O1-S2-C10-C11 174°,0.0
2,O1-S2-N4-C5 55°; S2-N4-C5-C6 115°; O1-S2-C10-C11 60°,0.3
3,O1-S2-N4-C5 156°; S2-N4-C5-C6 140°; O1-S2-C10-C11 48°,3.2
4,O1-S2-N4-C5 -154°; S2-N4-C5-C6 -136°; O1-S2-C10-C11 -178°,3.3
5,O1-S2-N4-C5 -21°; S2-N4-C5-C6 -132°; O1-S2-C10-C11 -69°,4.3

O=S(=O)(Nc1cn[nH]c1)[C@H]1C[C@@H]2CCN[C@H]2C1

conformer,shape,energy above the lowest (kJ/mol)
1,O1-S2-N4-C5 -175°; S2-N4-C5-C6 120°; O1-S2-C10-C11 -64°,0.0
2,O1-S2-N4-C5 55°; S2-N4-C5-C6 118°; O1-S2-C10-C11 66°,1.6
3,O1-S2-N4-C5 -156°; S2-N4-C5-C6 -140°; O1-S2-C10-C11 -170°,2.4
4,O1-S2-N4-C5 -157°; S2-N4-C5-C6 -133°; O1-S2-C10-C11 70°,4.2
5,O1-S2-N4-C5 -173°; S2-N4-C5-C6 -59°; O1-S2-C10-C11 -64°,5.6

O=S(=O)(Nc1cn[nH]c1)[C@H]1CCSC[C@H]1COC1CCCCC1

conformer,shape,energy above the lowest (kJ/mol)
1,O1-S2-N4-C5 -82°; S2-N4-C5-C6 -105°; O1-S2-C10-C11 -178°; C14-C15-C16-O17 -155°; C15-C16-O17-C18 176°; S2 on C10 equatorial; C16 on C15 axial; O17 on C18 equatorial; hydrogen bond N4-H···O17 1.86 Å,0.0
2,O1-S2-N4-C5 -154°; S2-N4-C5-C6 49°; O1-S2-C10-C11 -162°; C14-C15-C16-O17 -66°; C15-C16-O17-C18 -87°; S2 on C10 equatorial; C16 on C15 axial; O17 on C18 equatorial,5.2
3,O1-S2-N4-C5 18°; S2-N4-C5-C6 -50°; O1-S2-C10-C11 -67°; C14-C15-C16-O17 -65°; C15-C16-O17-C18 -89°; S2 on C10 axial; C16 on C15 equatorial; O17 on C18 axial,9.7
4,O1-S2-N4-C5 -155°; S2-N4-C5-C6 49°; O1-S2-C10-C11 -164°; C14-C15-C16-O17 -56°; C15-C16-O17-C18 -112°; S2 on C10 equatorial; C16 on C15 axial; O17 on C18 equatorial,12.6
5,O1-S2-N4-C5 57°; S2-N4-C5-C6 -52°; O1-S2-C10-C11 63°; C14-C15-C16-O17 74°; C15-C16-O17-C18 -175°; S2 on C10 equatorial; C16 on C15 axial; O17 on C18 equatorial,17.5

O=S(=O)(Nc1cn[nH]c1)[C@H]1CCSC[C@@H]1COC1CCCCC1

conformer,shape,energy above the lowest (kJ/mol)
1,O1-S2-N4-C5 51°; S2-N4-C5-C6 156°; O1-S2-C10-C11 52°; C14-C15-C16-O17 180°; C15-C16-O17-C18 -111°; S2 on C10 axial; C16 on C15 axial; O17 on C18 equatorial,0.0
2,O1-S2-N4-C5 -169°; S2-N4-C5-C6 -130°; O1-S2-C10-C11 -42°; C14-C15-C16-O17 178°; C15-C16-O17-C18 171°; S2 on C10 axial; C16 on C15 axial; O17 on C18 equatorial,0.3
3,O1-S2-N4-C5 -57°; S2-N4-C5-C6 58°; O1-S2-C10-C11 170°; C14-C15-C16-O17 -69°; C15-C16-O17-C18 -161°; S2 on C10 equatorial; C16 on C15 equatorial; O17 on C18 axial,1.7
4,O1-S2-N4-C5 -163°; S2-N4-C5-C6 -124°; O1-S2-C10-C11 -46°; C14-C15-C16-O17 58°; C15-C16-O17-C18 -157°; S2 on C10 axial; C16 on C15 axial; O17 on C18 equatorial,4.0
5,O1-S2-N4-C5 175°; S2-N4-C5-C6 -116°; O1-S2-C10-C11 -52°; C14-C15-C16-O17 62°; C15-C16-O17-C18 85°; S2 on C10 axial; C16 on C15 axial; O17 on C18 equatorial,6.9

O=S(=O)(Nc1cn[nH]c1)c1ccc2c(n1)CCCCCC2

conformer,shape,energy above the lowest (kJ/mol)
1,O1-S2-N4-C5 -57°; S2-N4-C5-C6 -116°; O1-S2-C10-C11 -18°,0.0
2,O1-S2-N4-C5 -55°; S2-N4-C5-C6 -106°; O1-S2-C10-C11 -16°,1.6
3,O1-S2-N4-C5 -173°; S2-N4-C5-C6 117°; O1-S2-C10-C11 8°,7.7
4,O1-S2-N4-C5 -51°; S2-N4-C5-C6 -115°; O1-S2-C10-C11 -132°,10.4
5,O1-S2-N4-C5 -58°; S2-N4-C5-C6 58°; O1-S2-C10-C11 -148°,13.6

O=S(=O)(Nc1cn[nH]n1)[C@H]1CCc2n[nH]cc2CCO1

conformer,shape,energy above the lowest (kJ/mol)
1,O1-S2-N4-C5 179°; S2-N4-C5-C6 -41°; O1-S2-C10-C11 -65°,0.0
2,O1-S2-N4-C5 178°; S2-N4-C5-C6 -44°; O1-S2-C10-C11 -63°,6.9
3,O1-S2-N4-C5 -25°; S2-N4-C5-C6 123°; O1-S2-C10-C11 -178°,15.5
4,O1-S2-N4-C5 176°; S2-N4-C5-C6 47°; O1-S2-C10-C11 -46°,15.9
5,O1-S2-N4-C5 42°; S2-N4-C5-C6 -49°; O1-S2-C10-C11 45°,16.7